**Computed conformers of CN[C@H]1CN[C@H](N(C)c2nnn[nH]2)[C@@H]1C(=O)OC (gas phase, atoms numbered as in the SMILES, hydrogens last, ±0.4 kJ/mol)**

conformer	shape	energy above the lowest (kJ/mol)
1	C1-N2-C3-C4 164°; N5-C6-N7-C8 -171°; C6-N7-C9-N10 155°; C6-C14-C15-O16 -65°; C14-C15-O17-C18 -179°; hydrogen bond N5-H···O16 2.24 Å; hydrogen bond N13-H···N5 2.08 Å	0.0
2	C1-N2-C3-C4 68°; N5-C6-N7-C8 -172°; C6-N7-C9-N10 154°; C6-C14-C15-O16 -66°; C14-C15-O17-C18 -179°; hydrogen bond N5-H···O16 2.23 Å; hydrogen bond N13-H···N5 2.07 Å	6.8
3	C1-N2-C3-C4 -72°; N5-C6-N7-C8 -173°; C6-N7-C9-N10 155°; C6-C14-C15-O16 -64°; C14-C15-O17-C18 -179°; hydrogen bond N5-H···O16 2.24 Å; hydrogen bond N13-H···N5 2.07 Å	8.2
4	C1-N2-C3-C4 171°; N5-C6-N7-C8 162°; C6-N7-C9-N10 146°; C6-C14-C15-O16 -77°; C14-C15-O17-C18 -175°; hydrogen bond N13-H···N5 2.17 Å	9.2
5	C1-N2-C3-C4 -76°; N5-C6-N7-C8 -12°; C6-N7-C9-N10 -140°; C6-C14-C15-O16 62°; C14-C15-O17-C18 178°; hydrogen bond N13-H···O16 2.02 Å	14.8